Computed conformers (gas phase, atoms numbered as in the SMILES, hydrogens last, from a machine-learned potential, ±0.1 kcal/mol):

CC(C)[C@@H]1C[C@@H](/C=N/O)[C@@H]1COB(O)C1CC1

{"conformer": "1", "shape": "C1-C2-C4-C5 177°; C5-C6-C7-N8 -5°; C7-N8-O9-H30 179°; C6-C10-C11-O12 70°; C10-C11-O12-B13 84°", "delta_e_kcal_per_mol": 0.00}
{"conformer": "2", "shape": "C1-C2-C4-C5 -60°; C5-C6-C7-N8 -134°; C7-N8-O9-H30 -179°; C6-C10-C11-O12 -43°; C10-C11-O12-B13 -134°", "delta_e_kcal_per_mol": 1.00}
{"conformer": "3", "shape": "C1-C2-C4-C5 -58°; C5-C6-C7-N8 -135°; C7-N8-O9-H30 -179°; C6-C10-C11-O12 -47°; C10-C11-O12-B13 -179°", "delta_e_kcal_per_mol": 1.64}

CC(C)[C@@H]1C[C@@H](/C=N/O)[C@H]1COB(O)C1CC1

{"conformer": "1", "shape": "C1-C2-C4-C5 -67°; C5-C6-C7-N8 -4°; C7-N8-O9-H30 179°; C6-C10-C11-O12 -63°; C10-C11-O12-B13 -88°", "delta_e_kcal_per_mol": 0.00}
{"conformer": "2", "shape": "C1-C2-C4-C5 -74°; C5-C6-C7-N8 -126°; C7-N8-O9-H30 -179°; C6-C10-C11-O12 -68°; C10-C11-O12-B13 -83°", "delta_e_kcal_per_mol": 1.64}
{"conformer": "3", "shape": "C1-C2-C4-C5 51°; C5-C6-C7-N8 3°; C7-N8-O9-H30 179°; C6-C10-C11-O12 -72°; C10-C11-O12-B13 -81°", "delta_e_kcal_per_mol": 2.28}
{"conformer": "4", "shape": "C1-C2-C4-C5 -67°; C5-C6-C7-N8 5°; C7-N8-O9-H30 178°; C6-C10-C11-O12 170°; C10-C11-O12-B13 -174°", "delta_e_kcal_per_mol": 3.39}
{"conformer": "5", "shape": "C1-C2-C4-C5 -67°; C5-C6-C7-N8 -139°; C7-N8-O9-H30 -179°; C6-C10-C11-O12 -70°; C10-C11-O12-B13 132°", "delta_e_kcal_per_mol": 4.50}

CC(C)[C@@H]1C[C@@H](/C=N\O)[C@@H]1COB(O)C1CC1

{"conformer": "1", "shape": "C1-C2-C4-C5 -58°; C5-C6-C7-N8 173°; C7-N8-O9-H30 179°; C6-C10-C11-O12 -47°; C10-C11-O12-B13 176°", "delta_e_kcal_per_mol": 0.00}
{"conformer": "2", "shape": "C1-C2-C4-C5 178°; C5-C6-C7-N8 173°; C7-N8-O9-H30 178°; C6-C10-C11-O12 -43°; C10-C11-O12-B13 -132°", "delta_e_kcal_per_mol": 1.11}
{"conformer": "3", "shape": "C1-C2-C4-C5 -60°; C5-C6-C7-N8 -76°; C7-N8-O9-H30 -179°; C6-C10-C11-O12 70°; C10-C11-O12-B13 177°", "delta_e_kcal_per_mol": 3.32}
{"conformer": "4", "shape": "C1-C2-C4-C5 177°; C5-C6-C7-N8 -76°; C7-N8-O9-H30 -179°; C6-C10-C11-O12 69°; C10-C11-O12-B13 -177°", "delta_e_kcal_per_mol": 3.51}
{"conformer": "5", "shape": "C1-C2-C4-C5 -52°; C5-C6-C7-N8 53°; C7-N8-O9-H30 180°; C6-C10-C11-O12 -178°; C10-C11-O12-B13 -169°", "delta_e_kcal_per_mol": 5.88}

CC(C)[C@@H]1C[C@@H](C=O)CO[C@@]1(CCO)S(C)(=O)=O

{"conformer": "1", "shape": "C1-C2-C4-C5 -86°; C5-C6-C7-O8 -20°; O10-C11-C12-C13 154°; C11-C12-C13-O14 -83°; C12-C13-O14-H37 89°; C2 on C4 equatorial; C7 on C6 axial; C12 on C11 axial; S15 on C11 equatorial; hydrogen bond O14-H···O18 1.94 Å", "delta_e_kcal_per_mol": 0.00}
{"conformer": "2", "shape": "C1-C2-C4-C5 -178°; C5-C6-C7-O8 146°; O10-C11-C12-C13 35°; C11-C12-C13-O14 62°; C12-C13-O14-H37 32°; C2 on C4 equatorial; C7 on C6 axial; C12 on C11 axial; S15 on C11 equatorial; hydrogen bond O14-H···O18 2.02 Å", "delta_e_kcal_per_mol": 0.86}
{"conformer": "3", "shape": "C1-C2-C4-C5 -69°; C5-C6-C7-O8 130°; O10-C11-C12-C13 174°; C11-C12-C13-O14 154°; C12-C13-O14-H37 172°; C2 on C4 axial; C7 on C6 equatorial; C12 on C11 equatorial; S15 on C11 axial", "delta_e_kcal_per_mol": 1.64}
{"conformer": "4", "shape": "C1-C2-C4-C5 39°; C5-C6-C7-O8 -6°; O10-C11-C12-C13 -52°; C11-C12-C13-O14 169°; C12-C13-O14-H37 66°", "delta_e_kcal_per_mol": 2.51}
{"conformer": "5", "shape": "C1-C2-C4-C5 60°; C5-C6-C7-O8 -123°; O10-C11-C12-C13 173°; C11-C12-C13-O14 171°; C12-C13-O14-H37 -65°; C2 on C4 axial; C7 on C6 equatorial; C12 on C11 equatorial; S15 on C11 axial", "delta_e_kcal_per_mol": 2.61}

CC(C)[C@@H]1C[C@H](CCO)OC[C@@H]1N

{"conformer": "1", "shape": "C1-C2-C4-C5 -61°; C5-C6-C7-C8 -67°; C6-C7-C8-O9 -71°; C7-C8-O9-H29 42°; C11-C12-N13-H33 -48°; C2 on C4 equatorial; C7 on C6 equatorial; N13 on C12 axial; hydrogen bond O9-H···O10 1.95 Å", "delta_e_kcal_per_mol": 0.00}
{"conformer": "2", "shape": "C1-C2-C4-C5 178°; C5-C6-C7-C8 179°; C6-C7-C8-O9 73°; C7-C8-O9-H29 -45°; C11-C12-N13-H33 47°; C2 on C4 equatorial; C7 on C6 equatorial; N13 on C12 axial; hydrogen bond O9-H···O10 1.97 Å", "delta_e_kcal_per_mol": 0.51}
{"conformer": "3", "shape": "C1-C2-C4-C5 -82°; C5-C6-C7-C8 -180°; C6-C7-C8-O9 74°; C7-C8-O9-H29 -47°; C11-C12-N13-H33 -47°; C2 on C4 equatorial; C7 on C6 equatorial; N13 on C12 axial; hydrogen bond O9-H···O10 1.98 Å", "delta_e_kcal_per_mol": 0.91}
{"conformer": "4", "shape": "C1-C2-C4-C5 177°; C5-C6-C7-C8 176°; C6-C7-C8-O9 -176°; C7-C8-O9-H29 -68°; C11-C12-N13-H33 70°; C2 on C4 equatorial; C7 on C6 equatorial; N13 on C12 axial", "delta_e_kcal_per_mol": 1.65}
{"conformer": "5", "shape": "C1-C2-C4-C5 49°; C5-C6-C7-C8 -66°; C6-C7-C8-O9 -70°; C7-C8-O9-H29 42°; C11-C12-N13-H33 62°; C2 on C4 equatorial; C7 on C6 equatorial; N13 on C12 axial; hydrogen bond O9-H···O10 1.95 Å", "delta_e_kcal_per_mol": 1.91}

CC(C)[C@@H]1C[C@H](CCc2nccc3cnncc23)[C@@H]1C

{"conformer": "1", "shape": "C1-C2-C4-C5 -60°; C5-C6-C7-C8 168°; C6-C7-C8-C9 65°; C7-C8-C9-N10 -97°", "delta_e_kcal_per_mol": 0.00}
{"conformer": "2", "shape": "C1-C2-C4-C5 -60°; C5-C6-C7-C8 -178°; C6-C7-C8-C9 -174°; C7-C8-C9-N10 97°", "delta_e_kcal_per_mol": 0.11}
{"conformer": "3", "shape": "C1-C2-C4-C5 177°; C5-C6-C7-C8 65°; C6-C7-C8-C9 65°; C7-C8-C9-N10 -101°", "delta_e_kcal_per_mol": 0.27}
{"conformer": "4", "shape": "C1-C2-C4-C5 178°; C5-C6-C7-C8 66°; C6-C7-C8-C9 -180°; C7-C8-C9-N10 98°", "delta_e_kcal_per_mol": 0.30}
{"conformer": "5", "shape": "C1-C2-C4-C5 177°; C5-C6-C7-C8 71°; C6-C7-C8-C9 69°; C7-C8-C9-N10 74°", "delta_e_kcal_per_mol": 0.33}